**Reaction thermochemistry, computed (gas phase, 298.15 K, ±0.6 kcal/mol)**

reaction                                                                                   type                                             ΔH (kcal/mol)
CC(C)c1nc(N)cs1 + ClCl (chlorine) ⇌ CC(C)c1nc(N)c(Cl)s1 + Cl (hydrogen chloride)           chlorination of the aromatic ring                -25.7
CC(C)c1nc(N)cs1 + O[N+](=O)[O-] (nitric acid) ⇌ CC(C)c1nc(N)c([N+](=O)[O-])s1 + O (water)  nitration of the aromatic ring with nitric acid  -32.6
C=C(C)C(C)N + [H][H] (hydrogen) ⇌ CC(C)C(C)N                                               hydrogenation of the C=C bond                    -28.0
C=C(C)C(C)N + C (methane) ⇌ C=CC (propene) + CC(C)N                                        exchange of groups with methane                  4.8
CP(C)CCC(N)Br + Cl (hydrogen chloride) ⇌ CP(C)CCC(N)Cl + Br (hydrogen bromide)             exchange of bromine for chlorine                 2.1
CP(C)CCC(N)Br + N (ammonia) ⇌ CP(C)CCC(N)N + Br (hydrogen bromide)                         exchange of bromine for amino                    6.9
O=CCN=CCCl + C (methane) ⇌ C=O (formaldehyde) + CCN=CCCl                                   exchange of groups with methane                  8.0
O=CCN=CCCl + CN (methylamine) ⇌ CN=CCN=CCCl + O (water)                                    imine formation with methylamine                 -2.2